# Acidities (computed, isolated molecules, 298.15 K, ±0.4 kcal/mol)

## OC(O)CCF

| ion formed | atom | deprotonation enthalpy (kcal/mol) |
| --- | --- | --- |
| [O-]C(O)CCF | O | 358.8 |

## OC([SiH3])CBr

| ion formed | atom | deprotonation enthalpy (kcal/mol) |
| --- | --- | --- |
| [O-]C([SiH3])CBr | O | 358.0 |

## OC([SiH3])CCl

| ion formed | atom | deprotonation enthalpy (kcal/mol) |
| --- | --- | --- |
| [O-]C([SiH3])CCl | O | 359.4 |